Calculated conformers of C1C[C@@H]2CC[C@@H]3CC[C@H]3[C@H]2CO1 (isolated molecules, atoms numbered as in the SMILES, hydrogens last, ±0.004 eV):

conformer: shape; energy above the lowest (eV)
1: differs in other angles; 0.000
2: differs in other angles; 0.155